# Calculated geometry (gas phase, Å, at the energy minimum)

## CC(=O)CC[C@H](N)c1ccco1, C9H13NO2

25
C9H13NO2
C 1.281 -1.653 -2.292
C 0.403 -1.836 -1.082
O 0.690 -2.608 -0.193
C -0.858 -0.999 -1.043
C -1.513 -0.915 0.326
C -0.611 -0.311 1.407
N -1.420 -0.084 2.605
C 0.102 0.902 0.907
C 1.412 1.199 0.710
C 1.452 2.523 0.158
C 0.164 2.925 0.062
O -0.677 1.952 0.509
H 0.690 -1.698 -3.206
H 1.733 -0.661 -2.248
H 2.059 -2.410 -2.308
H -0.624 -0.006 -1.433
H -1.549 -1.445 -1.765
H -1.820 -1.902 0.666
H -2.413 -0.301 0.245
H 0.158 -1.040 1.656
H -2.086 0.659 2.426
H -0.831 0.234 3.364
H 2.241 0.551 0.932
H 2.320 3.093 -0.122
H -0.304 3.830 -0.280

Rotational constants (GHz): 1.251, 0.754, 0.574

## CC(=O)N[C@H](C)N, C4H10N2O

17
C4H10N2O
C 1.005 -2.526 0.192
C 0.072 -1.376 0.482
O -0.983 -1.535 1.074
N 0.486 -0.159 0.052
C -0.317 1.038 0.219
C -1.369 1.164 -0.866
N 0.609 2.159 0.147
H 1.262 -3.006 1.133
H 1.916 -2.222 -0.319
H 0.476 -3.254 -0.419
H 1.314 -0.068 -0.509
H -0.815 0.936 1.185
H -0.888 1.260 -1.839
H -2.004 0.281 -0.861
H -1.995 2.040 -0.694
H 0.101 3.022 0.012
H 1.130 2.246 1.010

Rotational constants (GHz): 4.927, 1.599, 1.401

## CC(=O)N[C@H](N)CC(F)(F)F, C5H9F3N2O

20
C5H9F3N2O
C 2.522 0.427 -1.101
C 1.480 0.298 -0.022
O 1.701 -0.282 1.030
N 0.271 0.857 -0.294
C -0.894 0.641 0.568
N -0.737 1.128 1.916
C -1.294 -0.832 0.642
C -1.577 -1.456 -0.696
F -0.467 -1.689 -1.411
F -2.366 -0.675 -1.456
F -2.202 -2.630 -0.560
H 2.593 -0.529 -1.617
H 3.483 0.634 -0.639
H 2.286 1.202 -1.827
H 0.112 1.206 -1.222
H -1.706 1.196 0.100
H 0.085 0.697 2.323
H -0.579 2.126 1.906
H -2.202 -0.908 1.236
H -0.510 -1.411 1.125

Rotational constants (GHz): 1.582, 0.792, 0.656

## CC(=O)N[C@H](N)CC(N)=O, C5H11N3O2

21
C5H11N3O2
C -1.300 2.047 -1.555
C -0.607 0.737 -1.270
O 0.283 0.318 -2.002
N -1.016 0.094 -0.155
C -0.591 -1.230 0.296
N -1.184 -1.387 1.610
C 0.935 -1.386 0.270
C 1.591 -0.262 1.039
N 2.260 0.640 0.283
O 1.509 -0.181 2.257
H -2.087 2.282 -0.843
H -1.717 2.002 -2.558
H -0.555 2.840 -1.541
H -1.792 0.463 0.367
H -1.018 -1.984 -0.368
H -0.547 -1.015 2.308
H -1.320 -2.367 1.814
H 1.177 -2.321 0.771
H 1.284 -1.420 -0.757
H 2.603 1.465 0.743
H 2.092 0.664 -0.709

Rotational constants (GHz): 1.788, 1.081, 0.845

## CC(=O)N[C@H](N)CC1CCC1, C8H16N2O

27
C8H16N2O
C 2.561 1.635 1.920
C 1.432 0.667 1.658
O 0.376 0.736 2.266
N 1.674 -0.266 0.702
C 0.737 -1.308 0.337
N 1.512 -2.535 0.197
C 0.028 -1.001 -0.975
C -0.838 0.235 -0.897
C -1.741 0.588 -2.100
C -2.813 1.059 -1.093
C -2.108 0.206 -0.016
H 2.795 1.609 2.982
H 3.457 1.415 1.345
H 2.217 2.638 1.680
H 2.571 -0.294 0.249
H -0.000 -1.335 1.143
H 1.789 -2.882 1.105
H 0.950 -3.252 -0.242
H 0.782 -0.900 -1.761
H -0.601 -1.858 -1.237
H -0.233 1.103 -0.626
H -1.367 1.300 -2.833
H -2.062 -0.319 -2.616
H -3.854 0.840 -1.319
H -2.712 2.122 -0.879
H -2.025 0.597 0.994
H -2.526 -0.802 0.017

Rotational constants (GHz): 1.463, 0.718, 0.562

## CC(=O)N[C@H](N)CCC(=O)O, C6H12N2O3

23
C6H12N2O3
C 2.802 -2.542 0.457
C 2.229 -1.156 0.290
O 2.879 -0.239 -0.184
N 0.942 -0.996 0.698
C 0.221 0.263 0.505
N -0.849 0.444 1.451
C -0.301 0.358 -0.923
C -1.096 1.629 -1.173
C -2.528 1.521 -0.726
O -3.134 0.498 -0.531
O -3.106 2.731 -0.613
H 3.799 -2.457 0.880
H 2.895 -2.998 -0.528
H 2.189 -3.182 1.088
H 0.410 -1.804 0.967
H 0.961 1.048 0.661
H -0.527 0.345 2.403
H -1.618 -0.192 1.283
H 0.561 0.317 -1.587
H -0.930 -0.509 -1.134
H -0.646 2.492 -0.684
H -1.130 1.858 -2.240
H -4.023 2.570 -0.359

Rotational constants (GHz): 2.920, 0.466, 0.445